Computed enthalpies of isomers (gas phase, 298.15 K)

C15H26N2O5SSi (±0.3 kcal/mol):

isomer: ΔH relative to the lowest isomer listed (kcal/mol)
COC(=O)[C@@H]([Si](C)(C)N1CCCC1)S(=O)(=O)NC#C[C@@H](C)C(C)=O: 0.0
COC(=O)[C@@H]([Si](C)(C)N1CCCC1)S(=O)(=O)NC#C[C@H](C)C(C)=O: 2.0

C14H16O3 (±0.3 kcal/mol):

COC(=O)[C@@H]1CCC(=O)[C@@H](c2ccccc2)C1: 0.0
COC(=O)[C@@H]1CCC(=O)[C@H](c2ccccc2)C1: 0.3

C10H8FNO (±0.6 kcal/mol):

CC(=O)c1cc2cccc(F)c2[nH]1: 0.0
CC(=O)c1cccc2cc(F)[nH]c12: 0.3
CC(=O)c1c[nH]c2cc(F)ccc12: 0.5
CC(=O)c1ccc2c(F)c[nH]c2c1: 8.1
Oc1ccc(-c2ccc(F)cc2)[nH]1: 12.4
Nc1ccc(-c2ccc(F)cc2)o1: 17.0
Nc1ccc(-c2ccc(F)o2)cc1: 19.8
FCc1ccc(-c2ccncc2)o1: 24.6
FCc1cccnc1-c1ccco1: 25.7
C#Cc1cccc(C(=O)NCF)c1: 35.6
C#CCC(=O)Nc1cccc(F)c1: 37.2
C#Cc1cccc(NC(=O)CF)c1: 37.8

C7H10O3 (±0.5 kcal/mol):

CC(=O)[C@@H]1C[C@H](C)C(=O)O1: 0.0
CC[C@@H]1C[C@H](C=O)OC1=O: 8.3
C=C[C@@H]1C[C@@H](CO)C(=O)O1: 17.2
O=C1O[C@@H](O)C[C@@H]1C1CC1: 17.8
C=C[C@@H]1C[C@@H](OC)C(=O)O1: 30.4

C8H6N6O2S (±0.3 kcal/mol):

NC(=O)c1ccc(/N=C/Oc2nnsn2)nc1: 0.0
NC(=O)c1ccc(/N=C\Oc2nnsn2)nc1: 2.5

C7H11NO3 (±0.5 kcal/mol):

COC(=O)N1CCCCC1=O: 0.0
CC(=O)CCC(=O)NCC=O: 7.9
C/N=C(/CC(C)=O)OC(C)=O: 15.1
N#CCCOC(=O)CCCO: 15.2
NC(=O)[C@@H](C=O)/C=C\CCO: 21.9
C=C[C@@H](O)N/C=C\C(=O)OC: 31.4
CN(C)COC(=O)/C=C/C=O: 36.9
C=CO[C@@H](/C=C\CO)C(N)=O: 39.4

C11H14N2O6S (±0.9 kcal/mol):

CC(=O)Nc1c(O)cc(C)c(CS(C)(=O)=O)c1[N+](=O)[O-]: 0.0
O=C(O)[C@@H](Oc1ccccn1)[C@]1(N(O)CO)CCSO1: 0.2
CCO[C@@H](O)Cc1nc(C#CSCCO)oc1[N+](=O)[O-]: 77.0

C10H16O3 (±0.2 kcal/mol):

C=C[C@@H](OC(=O)C[C@H]1CO1)C(C)C: 0.0
C=C[C@@H](OC(=O)C[C@@H]1CO1)C(C)C: 0.0